## Conformers, computed (gas phase, atoms numbered as in the SMILES, hydrogens last, ±0.1 kcal/mol)

### N#CCC(=N)OCS

{"conformer": "1", "shape": "C2-C3-C4-N5 -119°; C3-C4-O6-C7 -180°; C4-O6-C7-S8 -79°; O6-C7-S8-H14 80°", "delta_e_kcal_per_mol": 0.00}
{"conformer": "2", "shape": "C2-C3-C4-N5 -72°; C3-C4-O6-C7 -178°; C4-O6-C7-S8 77°; O6-C7-S8-H14 -79°", "delta_e_kcal_per_mol": 0.75}
{"conformer": "3", "shape": "C2-C3-C4-N5 -116°; C3-C4-O6-C7 -177°; C4-O6-C7-S8 -176°; O6-C7-S8-H14 -72°", "delta_e_kcal_per_mol": 2.14}
{"conformer": "4", "shape": "C2-C3-C4-N5 113°; C3-C4-O6-C7 179°; C4-O6-C7-S8 -180°; O6-C7-S8-H14 -75°", "delta_e_kcal_per_mol": 2.53}
{"conformer": "5", "shape": "C2-C3-C4-N5 -123°; C3-C4-O6-C7 -177°; C4-O6-C7-S8 -76°; O6-C7-S8-H14 -71°", "delta_e_kcal_per_mol": 2.94}

### CC(C)(C)[N@]1C[C@@H]1[Si](C)(C)C

{"conformer": "1", "shape": "C1-C2-N5-C6 -84°; C6-C7-Si8-C9 -5°", "delta_e_kcal_per_mol": 0.00}
{"conformer": "2", "shape": "C1-C2-N5-C6 134°; C6-C7-Si8-C9 -41°", "delta_e_kcal_per_mol": 1.67}